Conformers, calculated (isolated molecules, atoms numbered as in the SMILES, hydrogens last, from a machine-learned potential, ±0.4 kJ/mol)

**C1CCC(NC[C@@H]2CCNCO[C@H]3OCCC[C@H]23)C1**

conformer  shape                                                                                               energy above the lowest (kJ/mol)
1          C3-C4-N5-C6 178°; C4-N5-C6-C7 180°; N5-C6-C7-C8 179°; O12 on C13 equatorial; C7 on C18 equatorial   0.00
2          C3-C4-N5-C6 -179°; C4-N5-C6-C7 -54°; N5-C6-C7-C8 -55°; O12 on C13 equatorial; C7 on C18 equatorial  0.66
3          C3-C4-N5-C6 66°; C4-N5-C6-C7 56°; N5-C6-C7-C8 -178°; O12 on C13 equatorial; C7 on C18 equatorial    1.23
4          C3-C4-N5-C6 -177°; C4-N5-C6-C7 -75°; N5-C6-C7-C8 -63°; O12 on C13 equatorial; C7 on C18 equatorial  1.99
5          C3-C4-N5-C6 74°; C4-N5-C6-C7 -176°; N5-C6-C7-C8 46°; O12 on C13 equatorial; C7 on C18 equatorial    8.30

**CC(=O)/N=C\c1ccc(C)cc1**

conformer  shape                             energy above the lowest (kJ/mol)
1          C1-C2-N4-C5 89°; N4-C5-C6-C7 20°  0.00
2          C1-C2-N4-C5 90°; N4-C5-C6-C7 20°  0.03

**C[Si](C)(C)[C@@H]1CC[C@@H](CCl)C1=O**

conformer  shape                                  energy above the lowest (kJ/mol)
1          C1-Si2-C5-C6 -49°; C7-C8-C9-Cl10 -66°  0.00
2          C1-Si2-C5-C6 -48°; C7-C8-C9-Cl10 56°   1.69
3          C1-Si2-C5-C6 67°; C7-C8-C9-Cl10 -161°  9.83

**C[Si](C)(C)[C@@H]1CC[C@H](CCl)C1=O**

conformer  shape                                   energy above the lowest (kJ/mol)
1          C1-Si2-C5-C6 -74°; C7-C8-C9-Cl10 -56°   0.00
2          C1-Si2-C5-C6 -58°; C7-C8-C9-Cl10 66°    0.59
3          C1-Si2-C5-C6 -49°; C7-C8-C9-Cl10 68°    5.46
4          C1-Si2-C5-C6 68°; C7-C8-C9-Cl10 -54°    6.17
5          C1-Si2-C5-C6 -177°; C7-C8-C9-Cl10 160°  13.28